# Calculated tautomers (gas phase, 298.15 K, ±0.4 kcal/mol)

tautomer A: tautomer B | ΔH (A to B) (kcal/mol) | ΔG (A to B) (kcal/mol)
NC(=O)N1CCCC1=O: N=C(O)N1CCC=C1O | 40.9 | 40.7
NC(=O)N1CCCC1=O: N=C(O)N1CCCC1=O | 18.4 | 18.6
NC1CC(=O)N(C(=O)O)C1: NC1C=C(O)N(C(=O)O)C1 | 21.1 | 20.4
NC1CC(=O)N(C2CC2)C1: NC1C=C(O)N(C2CC2)C1 | 25.1 | 25.3